## Heats of reaction (calculated, gas phase, 298.15 K, ±0.5 kcal/mol)

reaction: type | ΔH (kcal/mol) | ΔG (kcal/mol) | log10 K
N#CC(O)C(Cl)CF + hydrogen chloride, Cl ⇌ N#CC(O)CCF + chlorine, ClCl: reverse of the chlorination of a saturated carbon | 27.5 | 27.1 | -19.9
N#CC(O)(Cl)CCF + hydrogen chloride, Cl ⇌ N#CC(O)CCF + chlorine, ClCl: reverse of the chlorination of a saturated carbon | 28.0 | 27.2 | -19.9
diazomethane, C=[N+]=[N-] + butane, CCCC ⇌ CCCC=[N+]=[N-] + methane, C: reverse of the exchange of groups with methane | -3.0 | -2.2 | 1.6
1-butanol, CCCCO + nitrogen, N#N ⇌ CCCC=[N+]=[N-] + water, O: reverse of the exchange of diazo nitrogen for water | 57.0 | 56.3 | -41.2